Proton affinities, calculated (gas phase, 298.15 K, ±2 kJ/mol)

COc1ccc2nc(C(F)(F)F)[nH]c2c1:

| ion formed | atom | proton affinity (kJ/mol) |
| --- | --- | --- |
| COc1ccc2[nH+]c(C(F)(F)F)[nH]c2c1 | N | 923 |
| C[OH+]c1ccc2nc(C(F)(F)F)[nH]c2c1 | O | 772 |

COc1ccc2nc(C(N)=O)[nH]c2c1:

| ion formed | atom | proton affinity (kJ/mol) |
| --- | --- | --- |
| COc1ccc2[nH+]c(C(N)=O)[nH]c2c1 | N | 926 |
| COc1ccc2nc(C(N)=[OH+])[nH]c2c1 | O | 883 |
| C[OH+]c1ccc2nc(C(N)=O)[nH]c2c1 | O | 786 |